Isomers (calculated, isolated molecules, 298.15 K):

**C17H17F (±0.3 kcal/mol)**

isomer                           enthalpy above the lowest of these (kcal/mol)
CC(C)c1cccc(/C=C\c2ccc(F)cc2)c1  2.0
CC(C)c1cccc(/C=C/c2ccc(F)cc2)c1  0.0

**C4H7FO3S (±0.4 kcal/mol)**

isomer                     enthalpy above the lowest of these (kcal/mol)
CS(=O)(=O)[C@@H](O)/C=C/F  10.9
CS(=O)(=O)CC(=O)CF         0.0

**C6H8F3NO (±0.2 kcal/mol)**

isomer                enthalpy above the lowest of these (kcal/mol)
COC/C=C\C=N/C(F)(F)F  5.5
COC/C=C/C=N\C(F)(F)F  2.3
COC/C=C\C=N\C(F)(F)F  1.3
COC/C=C/C=N/C(F)(F)F  0.0

**C9H15BN2O2 (±0.6 kcal/mol)**

isomer                                enthalpy above the lowest of these (kcal/mol)
C[C@@H]1CCN(B(O)O)[C@H]2CC[C@@]12C#N  3.3
NC[C@@H](CB(O)O)c1ccc(N)cc1           0.0

**C9H6F3NO4 (±0.7 kcal/mol)**

isomer                                     enthalpy above the lowest of these (kcal/mol)
CC(=O)Oc1cc([N+](=O)[O-])cc(C(F)(F)F)c1    90.9
COC(=O)c1cc([N+](=O)[O-])cc(C(F)(F)F)c1    90.4
O=C(OC[N+](=O)[O-])c1cccc(C(F)(F)F)c1      89.8
O=C(OCC(F)(F)F)c1cccc([N+](=O)[O-])c1      89.5
O=C(Cc1ccc([N+](=O)[O-])cc1)OC(F)(F)F      88.0
O=C1NC(=O)[C@@H](c2ccco2)[C@@H]1OC(F)(F)F  33.9
O=C(O)N(C(=O)O)c1ccc(C(F)(F)F)cc1          0.0

**C5H9ClO2 (±0.4 kcal/mol)**

isomer               enthalpy above the lowest of these (kcal/mol)
COC(=O)[C@@H](C)CCl  11.2
CC(=O)OC[C@@H](C)Cl  6.9
C[C@@H](CCCl)C(=O)O  0.0

**C8H12O3S (±0.2 kcal/mol)**

isomer                 enthalpy above the lowest of these (kcal/mol)
COC(=O)CC(=O)/C=C\CSC  1.6
COC(=O)CC(=O)/C=C/CSC  0.0

**C10H13O3P (±0.2 kcal/mol)**

isomer                    enthalpy above the lowest of these (kcal/mol)
O=P(O)(O)C/C=C\Cc1ccccc1  0.9
O=P(O)(O)C/C=C/Cc1ccccc1  0.0